Computed geometry (gas phase, Å, at the energy minimum)

24
C5H11N3O4S
O -1.456 1.256 -1.162
C 1.145 -0.892 1.589
H 1.658 1.148 1.637
O 1.312 -0.366 -1.100
O -0.929 -2.158 2.464
C 1.549 0.547 -0.325
N 1.568 0.353 1.028
H 1.206 -1.663 0.827
O -0.555 0.199 3.210
C -1.601 -0.957 -0.255
H 1.741 -1.176 2.454
H -1.520 0.169 -3.395
N -1.460 -0.241 0.997
C -1.556 0.062 -1.384
C 1.816 1.951 -0.788
H -2.550 -1.494 -0.289
H -0.793 -1.674 -0.408
S -0.544 -0.811 2.200
H 2.468 1.916 -1.656
H 2.261 2.574 -0.016
N -1.693 -0.453 -2.626
H 0.861 2.379 -1.091
H -1.399 0.763 0.864
H -1.527 -1.431 -2.777
SMILES: CC(=O)NCS(=O)(=O)NCC(N)=O